Calculated conformers (gas phase, atoms numbered as in the SMILES, hydrogens last, from a machine-learned potential, ±0.4 kJ/mol):

N[C@@H]1CCN(C2CC2)C(=O)C1

conformer  shape                                 ΔE (kJ/mol)
1          H12-N1-C2-C3 -66°; C4-N5-C6-C7 -135°  0.00
2          H12-N1-C2-C3 -58°; C4-N5-C6-C7 -66°   2.19
3          H12-N1-C2-C3 64°; C4-N5-C6-C7 56°     5.33
4          H12-N1-C2-C3 -176°; C4-N5-C6-C7 135°  12.08
5          H12-N1-C2-C3 64°; C4-N5-C6-C7 -155°   14.41

N[C@@H]1CCN(O)C(=O)C1

conformer  shape                                                                  ΔE (kJ/mol)
1          H10-N1-C2-C3 176°; C4-N5-O6-H17 -155°; hydrogen bond O6-H···O8 1.90 Å  0.00
2          H10-N1-C2-C3 177°; C4-N5-O6-H17 161°; hydrogen bond O6-H···O8 1.90 Å   1.23
3          H10-N1-C2-C3 70°; C4-N5-O6-H17 -161°; hydrogen bond O6-H···O8 1.90 Å   3.65
4          H10-N1-C2-C3 -51°; C4-N5-O6-H17 -161°; hydrogen bond O6-H···O8 1.90 Å  5.56